Computed positions (Å) and forces (eV/Å, ±0.009), distorted molecules. Atoms in the order of the SMILES, hydrogens last

CCCO/C=C\c1ccc(OC)cc1

Energy above the relaxed shape: 2.686 eV

Positions:
C1 0.551 -3.322 0.588
C2 1.169 -3.562 -0.781
C3 2.214 -2.521 -1.131
O4 1.677 -1.201 -1.108
C5 0.824 -0.733 -1.898
C6 -0.050 0.056 -2.160
C7 -0.460 0.934 -1.067
C8 -1.546 1.798 -1.278
C9 -2.003 2.648 -0.290
C10 -1.379 2.664 0.958
O11 -1.896 3.531 1.870
C12 -1.287 3.552 3.145
C13 -0.297 1.821 1.193
C14 0.155 0.970 0.187
H15 -0.191 -4.083 0.821
H16 1.314 -3.346 1.368
H17 0.063 -2.349 0.626
H18 1.647 -4.544 -0.818
H19 0.392 -3.560 -1.548
H20 2.650 -2.717 -2.116
H21 3.015 -2.516 -0.395
H22 1.058 -1.499 -3.060
H23 -0.569 0.192 -3.100
H24 -2.040 1.797 -2.242
H25 -2.840 3.310 -0.460
H26 -1.830 4.291 3.724
H27 -0.237 3.844 3.078
H28 -1.361 2.579 3.635
H29 0.207 1.815 2.147
H30 1.000 0.329 0.382

Forces:
C1 0.023 -0.027 0.031
C2 -0.067 0.062 -0.013
C3 -0.389 -0.252 -0.389
O4 2.423 0.596 4.879
C5 6.261 -10.844 -8.097
C6 -6.628 7.340 0.858
C7 -1.070 1.190 0.230
C8 0.057 -0.006 0.119
C9 -0.023 0.056 0.071
C10 0.011 -0.041 -0.043
O11 -0.005 0.031 0.061
C12 -0.029 0.010 -0.024
C13 -0.029 0.021 0.026
C14 -0.109 0.036 -0.157
H15 0.002 0.009 -0.006
H16 -0.012 0.009 0.005
H17 -0.018 0.004 0.018
H18 0.024 0.045 -0.014
H19 0.044 0.022 -0.015
H20 -0.161 0.183 -0.096
H21 -0.082 0.166 -0.005
H22 -0.692 1.766 2.393
H23 0.401 -0.398 0.060
H24 0.005 -0.003 0.002
H25 -0.007 0.008 0.003
H26 0.005 -0.009 0.002
H27 0.012 0.000 0.000
H28 0.004 0.002 0.001
H29 0.003 0.006 0.006
H30 0.048 0.016 0.095

Bond to hydrogen, length, relaxed length, force on H away from its neighbour:
C1–H15 1.088 1.088 -0.009
C1–H16 1.091 1.091 -0.005
C1–H17 1.089 1.089 0.012
C2–H18 1.093 1.093 -0.029
C2–H19 1.092 1.092 -0.021
C3–H20 1.095 1.095 -0.011
C3–H21 1.088 1.088 -0.063
C5–H22 1.411 1.085 -3.044
C6–H23 1.082 1.082 -0.294
C8–H24 1.083 1.083 -0.004
C9–H25 1.081 1.081 0.010
C12–H26 1.085 1.085 -0.008
C12–H27 1.092 1.092 0.012
C12–H28 1.092 1.092 -0.002
C13–H29 1.079 1.079 0.007
C14–H30 1.078 1.078 0.045

CC#C/C=C/[C@H]1C[C@@H]1S

Energy above the relaxed shape: 1.182 eV

Positions:
C1 -2.467 -3.825 -0.311
C2 -1.532 -2.724 -0.113
C3 -0.762 -1.807 0.056
C4 0.177 -0.754 0.254
C5 -0.175 0.516 0.499
C6 0.769 1.638 0.675
C7 2.132 1.729 0.333
C8 1.241 2.393 -0.550
S9 1.496 4.151 -0.493
H10 -2.734 -4.280 0.641
H11 -3.382 -3.475 -0.788
H12 -2.028 -4.595 -0.944
H13 1.225 -1.023 0.208
H14 -1.230 0.758 0.563
H15 0.583 2.271 1.532
H16 2.932 2.062 0.843
H17 2.548 0.638 -0.227
H18 0.928 1.993 -1.504
H19 0.211 4.515 -0.580

Forces:
C1 -0.015 0.015 -0.020
C2 -0.009 -0.012 0.001
C3 -0.009 -0.007 -0.009
C4 0.001 0.045 0.019
C5 0.309 -0.316 0.037
C6 -2.403 0.990 1.587
C7 3.014 -8.151 -4.151
C8 -1.249 2.160 -0.824
S9 -0.469 0.260 -0.099
H10 0.001 -0.002 0.000
H11 0.020 -0.004 0.013
H12 0.000 0.004 0.008
H13 0.032 0.016 -0.015
H14 0.060 0.072 0.003
H15 -0.658 0.175 -0.073
H16 1.984 1.773 1.875
H17 -0.978 2.989 1.627
H18 0.364 -0.162 0.057
H19 0.004 0.157 -0.035

Bond to hydrogen, length, relaxed length, force on H away from its neighbour:
C1–H10 1.088 1.088 0.001
C1–H11 1.090 1.090 -0.024
C1–H12 1.089 1.089 -0.007
C4–H13 1.083 1.083 0.028
C5–H14 1.084 1.084 -0.042
C6–H15 1.082 1.082 0.158
C7–H16 1.005 1.079 3.117
C7–H17 1.295 1.080 -3.536
C8–H18 1.081 1.081 -0.096
S9–H19 1.338 1.338 0.041

C=C/C=C\C=N\Br

Energy above the relaxed shape: 2.927 eV

Positions:
C1 -0.754 -1.611 -1.996
C2 -0.429 -0.639 -1.038
C3 -0.128 -0.992 0.372
C4 0.221 0.045 1.130
C5 0.655 1.413 0.911
N6 0.891 1.982 1.867
Br7 1.365 3.756 1.333
H8 -1.006 -2.411 -1.545
H9 -1.034 -1.403 -3.030
H10 -0.157 0.239 -1.584
H11 -0.568 -1.945 0.759
H12 0.496 -0.313 2.344
H13 0.626 1.826 -0.044

Forces:
C1 0.973 6.789 0.083
C2 0.356 -3.126 -3.200
C3 -2.125 1.174 -2.266
C4 1.900 -2.920 5.767
C5 -3.794 -8.288 -9.825
N6 3.449 8.081 10.788
Br7 0.257 0.737 0.654
H8 -1.702 -6.342 2.136
H9 0.445 -0.023 0.441
H10 0.241 1.255 0.970
H11 1.030 0.906 -0.279
H12 -1.089 1.363 -3.437
H13 0.060 0.394 -1.832

Bond to hydrogen, length, relaxed length, force on H away from its neighbour:
C1–H8 0.952 1.082 6.790
C1–H9 1.091 1.079 -0.536
C2–H10 1.069 1.081 0.597
C3–H11 1.119 1.084 -1.273
C4–H12 1.295 1.080 -3.829
C5–H13 1.041 1.086 1.836

F/C(=C/c1ccc(Cl)cc1)C1CC1

Energy above the relaxed shape: 1.381 eV

Positions:
F1 -1.445 -0.826 -2.569
C2 -0.830 -0.429 -1.545
C3 0.427 -0.805 -1.239
C4 1.203 -0.578 -0.062
C5 2.543 -0.358 -0.155
C6 3.333 -0.065 0.908
C7 2.720 0.072 2.200
Cl8 3.638 0.369 3.609
C9 1.343 -0.125 2.269
C10 0.527 -0.417 1.187
C11 -1.707 0.423 -0.772
C12 -2.815 1.281 -1.513
C13 -3.237 0.138 -0.582
H14 0.836 -1.469 -2.008
H15 3.041 -0.463 -1.111
H16 4.357 0.058 0.832
H17 0.881 -0.109 3.335
H18 -0.470 -0.638 1.357
H19 -1.304 1.043 0.014
H20 -2.945 2.174 -1.195
H21 -2.946 1.033 -2.559
H22 -3.618 0.507 0.412
H23 -3.554 -0.821 -1.008

Forces:
F1 -1.268 -1.935 -4.003
C2 1.658 1.426 4.221
C3 -0.947 -1.342 -2.346
C4 -2.727 1.018 1.341
C5 1.238 -0.385 -1.143
C6 -1.537 0.402 3.188
C7 -0.133 -0.524 -2.374
Cl8 0.185 0.093 0.170
C9 -0.988 0.097 3.222
C10 3.690 -0.047 -0.681
C11 -2.292 2.331 0.486
C12 1.252 -7.956 -1.523
C13 1.310 1.048 0.567
H14 0.211 0.288 0.187
H15 -0.209 0.005 -0.111
H16 1.808 0.230 -0.279
H17 0.759 0.112 -1.984
H18 -1.698 -0.290 -0.055
H19 0.374 -0.441 0.077
H20 -0.801 5.753 1.863
H21 0.073 0.432 0.078
H22 0.259 -1.002 -1.218
H23 -0.219 0.684 0.314

Bond to hydrogen, length, relaxed length, force on H away from its neighbour:
C3–H14 1.095 1.083 -0.227
C5–H15 1.083 1.081 0.001
C6–H16 1.034 1.080 1.838
C9–H17 1.162 1.081 -2.120
C10–H18 1.035 1.081 1.688
C11–H19 1.079 1.078 -0.058
C12–H20 0.957 1.078 6.097
C12–H21 1.083 1.078 -0.183
C13–H22 1.127 1.078 -1.490
C13–H23 1.096 1.079 -0.657

ClCCOCOc1ccccc1

Energy above the relaxed shape: 0.256 eV

Positions:
Cl1 2.348 3.357 -1.839
C2 1.609 1.733 -1.024
C3 2.162 0.527 -1.760
O4 1.777 -0.685 -1.130
C5 0.565 -1.210 -1.568
O6 -0.558 -0.442 -1.206
C7 -0.939 -0.452 0.112
C8 -2.162 0.159 0.383
C9 -2.635 0.207 1.685
C10 -1.898 -0.355 2.724
C11 -0.680 -0.957 2.444
C12 -0.184 -1.007 1.141
H13 0.528 1.792 -1.097
H14 1.909 1.719 0.018
H15 3.249 0.556 -1.737
H16 1.834 0.539 -2.804
H17 0.527 -1.245 -2.657
H18 0.495 -2.210 -1.142
H19 -2.723 0.581 -0.437
H20 -3.584 0.683 1.888
H21 -2.265 -0.315 3.738
H22 -0.093 -1.387 3.244
H23 0.783 -1.442 0.949

Forces:
Cl1 -0.926 -2.074 1.030
C2 0.493 1.058 -0.625
C3 0.203 0.293 -0.295
O4 -0.005 0.132 0.096
C5 -0.075 0.007 -0.037
O6 0.044 0.004 -0.026
C7 -0.035 0.010 0.037
C8 0.041 -0.030 0.015
C9 -0.024 0.022 -0.013
C10 0.033 -0.008 -0.004
C11 0.008 -0.002 -0.018
C12 -0.019 0.016 0.021
H13 0.089 0.320 -0.157
H14 0.170 0.308 -0.051
H15 -0.006 -0.016 -0.018
H16 0.012 -0.017 0.036
H17 0.010 -0.001 0.006
H18 0.005 -0.014 0.018
H19 -0.020 0.019 -0.021
H20 0.008 -0.010 -0.002
H21 -0.013 -0.004 0.012
H22 0.000 0.000 -0.001
H23 0.006 -0.011 -0.001

Bond to hydrogen, length, relaxed length, force on H away from its neighbour:
C2–H13 1.085 1.085 -0.061
C2–H14 1.084 1.084 -0.006
C3–H15 1.088 1.088 -0.007
C3–H16 1.094 1.094 -0.038
C5–H17 1.090 1.090 -0.006
C5–H18 1.089 1.089 0.020
C8–H19 1.079 1.079 0.034
C9–H20 1.081 1.081 -0.012
C10–H21 1.079 1.079 0.016
C11–H22 1.081 1.081 -0.001
C12–H23 1.078 1.078 0.010

CC/C(COC(C)=O)=N\O

Energy above the relaxed shape: 5.130 eV

Positions:
C1 -0.996 1.669 0.310
C2 -1.035 1.039 -0.900
C3 0.443 0.279 -1.234
C4 0.899 -0.997 -0.922
O5 0.931 -1.121 0.451
C6 -0.028 -1.818 1.066
C7 -0.035 -1.887 2.503
O8 -0.979 -2.149 0.431
N9 1.431 1.056 -1.996
O10 0.819 2.370 -2.332
H11 -0.584 1.230 1.207
H12 -1.890 1.994 0.687
H13 -0.187 2.542 0.214
H14 -1.394 1.456 -1.803
H15 -1.609 0.067 -0.790
H16 0.163 -1.755 -1.300
H17 2.079 -1.173 -1.260
H18 0.385 -0.825 2.944
H19 0.975 -2.437 2.714
H20 -0.627 -2.386 2.910
H21 1.582 2.667 -2.799

Forces:
C1 4.485 5.162 3.860
C2 1.996 -8.621 -3.563
C3 1.579 9.055 -4.763
C4 2.497 -3.778 -1.171
O5 1.694 -0.343 3.295
C6 -1.646 1.627 -1.393
C7 15.032 8.536 -3.544
O8 -1.731 -1.559 -0.985
N9 -5.178 -1.975 3.063
O10 0.469 -2.196 0.813
H11 0.342 -1.412 -0.260
H12 -2.447 1.460 0.352
H13 -2.099 -0.997 0.303
H14 -0.004 1.130 -0.521
H15 -0.033 0.955 -0.210
H16 1.007 0.311 -0.088
H17 -3.344 0.451 0.379
H18 -1.907 -2.482 -0.833
H19 -1.371 0.575 -0.135
H20 -9.908 -6.787 6.045
H21 0.568 0.889 -0.643

Bond to hydrogen, length, relaxed length, force on H away from its neighbour:
C1–H11 1.080 1.089 0.488
C1–H12 1.023 1.090 2.731
C1–H13 1.194 1.087 -2.175
C2–H14 1.057 1.089 0.892
C2–H15 1.134 1.089 -0.822
C4–H16 1.122 1.088 -0.841
C4–H17 1.240 1.085 -3.349
C7–H18 1.224 1.087 -3.107
C7–H19 1.169 1.088 -1.479
C7–H20 0.875 1.084 13.390
O10–H21 0.943 0.959 1.058

C#CC(=C)/C=C/P(C)C

Energy above the relaxed shape: 0.211 eV

Positions:
C1 -2.993 -0.672 1.588
C2 -1.843 -0.589 1.933
C3 -0.464 -0.424 2.284
C4 -0.060 -0.636 3.561
C5 0.502 -0.095 1.225
C6 0.215 0.027 -0.073
P7 1.467 0.461 -1.316
C8 0.629 1.879 -2.086
C9 1.078 -0.833 -2.537
H10 -4.035 -0.753 1.282
H11 0.988 -0.461 3.829
H12 -0.824 -0.869 4.346
H13 1.546 0.012 1.551
H14 -0.800 -0.051 -0.394
H15 0.730 2.740 -1.438
H16 -0.358 1.635 -2.334
H17 1.182 2.155 -3.039
H18 1.356 -1.856 -2.162
H19 0.001 -0.856 -2.775
H20 1.666 -0.659 -3.462

Forces:
C1 -1.362 -0.134 -0.414
C2 0.387 0.185 -0.004
C3 0.266 -0.338 0.321
C4 -0.636 0.337 0.403
C5 0.473 -0.121 0.422
C6 0.489 0.439 -0.038
P7 0.542 -0.307 0.585
C8 2.184 0.589 -1.131
C9 0.086 -1.062 -0.545
H10 0.977 0.058 0.314
H11 -0.525 -0.254 -0.005
H12 1.038 0.169 -0.794
H13 -0.438 -0.027 -0.068
H14 -0.729 -0.181 -0.186
H15 -0.323 0.109 0.168
H16 -1.581 -0.047 -0.263
H17 -0.610 -0.417 1.012
H18 -0.174 1.026 -0.202
H19 0.361 0.042 -0.053
H20 -0.426 -0.065 0.478

Bond to hydrogen, length, relaxed length, force on H away from its neighbour:
C1–H10 1.089 1.060 -1.027
C4–H11 1.096 1.080 -0.544
C4–H12 1.120 1.080 -1.300
C5–H13 1.099 1.084 -0.439
C6–H14 1.067 1.088 0.762
C8–H15 1.082 1.089 0.157
C8–H16 1.047 1.091 1.564
C8–H17 1.136 1.090 -1.247
C9–H18 1.124 1.090 -1.044
C9–H19 1.103 1.091 -0.342
C9–H20 1.110 1.090 -0.634

N#CC[C@H]1C[C@H]1c1ccc([N+](=O)[O-])cc1

Energy above the relaxed shape: 0.263 eV

Positions:
N1 -0.297 -3.628 0.783
C2 0.521 -2.946 0.332
C3 1.559 -2.054 -0.191
C4 2.133 -1.193 0.960
C5 2.728 0.155 0.506
C6 1.400 0.150 1.210
C7 0.148 0.534 0.498
C8 -1.058 -0.085 0.842
C9 -2.241 0.254 0.203
C10 -2.202 1.230 -0.782
N11 -3.450 1.597 -1.465
O12 -3.391 2.472 -2.316
O13 -4.469 1.007 -1.139
C14 -1.030 1.871 -1.142
C15 0.145 1.514 -0.496
H16 1.127 -1.465 -1.001
H17 2.357 -2.663 -0.616
H18 2.529 -1.672 1.736
H19 3.599 0.487 1.050
H20 2.728 0.401 -0.547
H21 1.418 0.424 2.256
H22 -1.066 -0.851 1.606
H23 -3.175 -0.223 0.450
H24 -1.050 2.630 -1.909
H25 1.070 2.009 -0.758

Forces:
N1 0.003 0.003 0.012
C2 -0.029 -0.059 -0.092
C3 0.441 -0.122 0.894
C4 -2.479 3.235 -4.925
C5 -0.147 -0.678 0.735
C6 0.609 -0.586 0.237
C7 0.012 -0.230 0.030
C8 -0.023 0.012 -0.007
C9 0.023 -0.001 0.024
C10 -0.039 -0.025 0.019
N11 -0.001 -0.006 0.009
O12 0.000 0.013 -0.020
O13 0.006 0.003 0.003
C14 0.019 0.039 -0.023
C15 0.055 -0.021 0.034
H16 0.098 0.172 0.200
H17 -0.037 -0.048 -0.057
H18 1.508 -1.791 2.958
H19 -0.016 0.164 -0.006
H20 0.011 -0.230 -0.016
H21 -0.001 0.166 0.011
H22 -0.002 0.002 -0.012
H23 -0.010 -0.004 -0.003
H24 0.002 -0.010 0.007
H25 -0.005 0.000 -0.010

Bond to hydrogen, length, relaxed length, force on H away from its neighbour:
C3–H16 1.091 1.091 -0.094
C3–H17 1.090 1.090 0.022
C4–H18 0.994 1.081 3.772
C5–H19 1.079 1.079 0.035
C5–H20 1.081 1.081 -0.037
C6–H21 1.081 1.081 0.053
C8–H22 1.082 1.082 -0.010
C9–H23 1.077 1.077 0.010
C14–H24 1.079 1.079 -0.012
C15–H25 1.081 1.081 -0.002